Conformers, computed (gas phase, atoms numbered as in the SMILES, hydrogens last, ±0.4 kJ/mol)

**CCCO[SiH2]C(F)(F)F**

| conformer | shape | energy above the lowest (kJ/mol) |
| --- | --- | --- |
| 1 | C1-C2-C3-O4 -64°; C2-C3-O4-Si5 165°; C3-O4-Si5-C6 67°; O4-Si5-C6-F7 58° | 0.0 |
| 2 | C1-C2-C3-O4 62°; C2-C3-O4-Si5 170°; C3-O4-Si5-C6 67°; O4-Si5-C6-F7 60° | 0.1 |
| 3 | C1-C2-C3-O4 -61°; C2-C3-O4-Si5 -113°; C3-O4-Si5-C6 65°; O4-Si5-C6-F7 -62° | 0.2 |
| 4 | C1-C2-C3-O4 179°; C2-C3-O4-Si5 112°; C3-O4-Si5-C6 -64°; O4-Si5-C6-F7 -59° | 0.4 |
| 5 | C1-C2-C3-O4 178°; C2-C3-O4-Si5 167°; C3-O4-Si5-C6 67°; O4-Si5-C6-F7 -61° | 0.8 |

**Nc1ccc(CC(O)(O)[C@@H]2CO2)cc1**

| conformer | shape | energy above the lowest (kJ/mol) |
| --- | --- | --- |
| 1 | H15-N1-C2-C3 -156°; C4-C5-C6-C7 -79°; C5-C6-C7-O8 -53°; C6-C7-O8-H21 55°; C6-C7-O9-H22 169° | 0.0 |
| 2 | H15-N1-C2-C3 -28°; C4-C5-C6-C7 76°; C5-C6-C7-O8 174°; C6-C7-O8-H21 68°; C6-C7-O9-H22 163°; hydrogen bond O9-H···O12 2.12 Å | 1.8 |
| 3 | H15-N1-C2-C3 28°; C4-C5-C6-C7 103°; C5-C6-C7-O8 68°; C6-C7-O8-H21 71°; C6-C7-O9-H22 164°; hydrogen bond O9-H···O12 2.13 Å | 5.4 |
| 4 | H15-N1-C2-C3 26°; C4-C5-C6-C7 98°; C5-C6-C7-O8 -50°; C6-C7-O8-H21 41°; C6-C7-O9-H22 -168° | 7.3 |

**N/C=C/[C@@H](F)C=O**

| conformer | shape | energy above the lowest (kJ/mol) |
| --- | --- | --- |
| 1 | H8-N1-C2-C3 155°; C2-C3-C4-F5 119°; C3-C4-C6-O7 98° | 0.0 |
| 2 | H8-N1-C2-C3 -18°; C2-C3-C4-F5 117°; C3-C4-C6-O7 97° | 0.2 |
| 3 | H8-N1-C2-C3 154°; C2-C3-C4-F5 110°; C3-C4-C6-O7 40° | 2.5 |
| 4 | H8-N1-C2-C3 20°; C2-C3-C4-F5 -6°; C3-C4-C6-O7 87° | 3.1 |
| 5 | H8-N1-C2-C3 21°; C2-C3-C4-F5 -6°; C3-C4-C6-O7 -120° | 12.0 |

**CC(=O)NCC[C@@H](C)C(=O)O**

| conformer | shape | energy above the lowest (kJ/mol) |
| --- | --- | --- |
| 1 | C1-C2-N4-C5 174°; C2-N4-C5-C6 -77°; N4-C5-C6-C7 -51°; C5-C6-C7-C8 -175°; C6-C7-C9-O10 93° | 0.0 |
| 2 | C1-C2-N4-C5 -177°; C2-N4-C5-C6 129°; N4-C5-C6-C7 -56°; C5-C6-C7-C8 -46°; C6-C7-C9-O10 9°; hydrogen bond N4-H···O10 2.25 Å | 2.3 |
| 3 | C1-C2-N4-C5 -176°; C2-N4-C5-C6 80°; N4-C5-C6-C7 69°; C5-C6-C7-C8 173°; C6-C7-C9-O10 106° | 2.8 |
| 4 | C1-C2-N4-C5 -178°; C2-N4-C5-C6 79°; N4-C5-C6-C7 -178°; C5-C6-C7-C8 174°; C6-C7-C9-O10 -20° | 3.4 |
| 5 | C1-C2-N4-C5 -177°; C2-N4-C5-C6 -77°; N4-C5-C6-C7 -59°; C5-C6-C7-C8 176°; C6-C7-C9-O10 -25° | 4.4 |

**C[S@@](=O)NC(=O)NB(O)O**

| conformer | shape | energy above the lowest (kJ/mol) |
| --- | --- | --- |
| 1 | C1-S2-N4-C5 -63°; S2-N4-C5-O6 166°; N4-C5-N7-B8 178°; C5-N7-B8-O9 179°; N7-B8-O9-H16 -179°; hydrogen bond N7-H···O3 2.02 Å; hydrogen bond O10-H···O6 1.89 Å | 0.0 |
| 2 | C1-S2-N4-C5 171°; S2-N4-C5-O6 -61°; N4-C5-N7-B8 -35°; C5-N7-B8-O9 177°; N7-B8-O9-H16 175°; hydrogen bond O10-H···O3 1.85 Å | 26.4 |
| 3 | C1-S2-N4-C5 164°; S2-N4-C5-O6 -17°; N4-C5-N7-B8 -5°; C5-N7-B8-O9 -178°; N7-B8-O9-H16 0°; hydrogen bond N4-H···O10 1.96 Å | 26.5 |
| 4 | C1-S2-N4-C5 84°; S2-N4-C5-O6 -20°; N4-C5-N7-B8 -6°; C5-N7-B8-O9 -179°; N7-B8-O9-H16 180°; hydrogen bond N4-H···O10 2.00 Å | 32.4 |
| 5 | C1-S2-N4-C5 163°; S2-N4-C5-O6 -19°; N4-C5-N7-B8 -7°; C5-N7-B8-O9 2°; N7-B8-O9-H16 -178°; hydrogen bond N4-H···O9 1.97 Å | 33.2 |

**CS[C@@H]1C[C@@H](N)C(=O)O1**

| conformer | shape | energy above the lowest (kJ/mol) |
| --- | --- | --- |
| 1 | C1-S2-C3-C4 175°; C4-C5-N6-H17 62° | 0.0 |
| 2 | C1-S2-C3-C4 -174°; C4-C5-N6-H17 169° | 6.5 |
| 3 | C1-S2-C3-C4 -175°; C4-C5-N6-H17 56° | 9.2 |
| 4 | C1-S2-C3-C4 59°; C4-C5-N6-H17 169° | 10.7 |
| 5 | C1-S2-C3-C4 -75°; C4-C5-N6-H17 179° | 12.2 |